**Computed heats of reaction (isolated molecules, 298.15 K, machine-learned potential, ±0.7 kcal/mol)**

reaction	heat of reaction (kcal/mol)	Gibbs energy of reaction (kcal/mol)
C=CN1CCC(NC(C)=O)CC1 + hydrogen chloride (Cl) -> CC(=O)NC1CCN(CCCl)CC1	-9.3	1.1
C=CN1CCC(NC(C)=O)CC1 + hydrogen ([H][H]) -> CCN1CCC(NC(C)=O)CC1	-25.4	-16.9